Acidities, calculated (isolated molecules, 298.15 K, from a machine-learned potential, ±0.6 kcal/mol)

C=CCC=Cc1cccc(C(=O)O)c1

{"ion_formed": "C=CCC=Cc1cccc(C(=O)[O-])c1", "atom": "O", "deprotonation_enthalpy_kcal_per_mol": 338.8}

CC(=O)NCC(=O)OCC(N)=O

{"ion_formed": "CC(=O)[N-]CC(=O)OCC(N)=O", "atom": "N", "deprotonation_enthalpy_kcal_per_mol": 340.3}
{"ion_formed": "CC(=O)NCC(=O)OCC([NH-])=O", "atom": "N", "deprotonation_enthalpy_kcal_per_mol": 343.1}
{"ion_formed": "CC(=O)N[CH-]C(=O)OCC(N)=O", "atom": "C", "deprotonation_enthalpy_kcal_per_mol": 349.9}
{"ion_formed": "[CH2-]C(=O)NCC(=O)OCC(N)=O", "atom": "C", "deprotonation_enthalpy_kcal_per_mol": 356.9}
{"ion_formed": "CC(=O)NCC(=O)O[CH-]C(N)=O", "atom": "C", "deprotonation_enthalpy_kcal_per_mol": 366.0}

CC(=O)C1CCCCC1[N+](=O)[O-]

{"ion_formed": "CC(=O)C1CCCC[C-]1[N+](=O)[O-]", "atom": "C", "deprotonation_enthalpy_kcal_per_mol": 352.4}
{"ion_formed": "CC(=O)[C-]1CCCCC1[N+](=O)[O-]", "atom": "C", "deprotonation_enthalpy_kcal_per_mol": 354.2}
{"ion_formed": "[CH2-]C(=O)C1CCCCC1[N+](=O)[O-]", "atom": "C", "deprotonation_enthalpy_kcal_per_mol": 357.9}

C=COC(C=COC(C)=O)C1CO1

{"ion_formed": "C=COC(C=COC([CH2-])=O)C1CO1", "atom": "C", "deprotonation_enthalpy_kcal_per_mol": 356.8}